Relaxed molecules: calculated positions (Å); atoms in the order of the SMILES, hydrogens last

# CCCC(=O)CN

atom,x (Å),y (Å),z (Å)
C1,0.106,0.531,-2.367
C2,0.834,1.217,-1.220
C3,0.986,0.313,-0.007
C4,-0.316,0.018,0.705
O5,-1.310,0.692,0.554
C6,-0.305,-1.176,1.648
N7,-1.490,-1.360,2.455
H8,0.042,1.182,-3.237
H9,-0.909,0.263,-2.075
H10,0.626,-0.379,-2.669
H11,0.290,2.114,-0.925
H12,1.825,1.533,-1.547
H13,1.462,-0.633,-0.277
H14,1.641,0.772,0.740
H15,0.574,-1.098,2.291
H16,-0.139,-2.065,1.032
H17,-2.303,-1.373,1.852
H18,-1.619,-0.552,3.051

# C=C[C@@H]1COC(=O)[C@H]1Oc1ccccc1

atom,x (Å),y (Å),z (Å)
C1,0.293,-2.766,0.075
C2,0.335,-2.517,1.382
C3,0.172,-1.169,2.008
C4,-0.928,-1.109,3.067
O5,-1.258,0.286,3.196
C6,-0.884,0.954,2.080
O7,-1.041,2.127,1.938
C8,-0.263,-0.041,1.096
O9,0.818,0.477,0.372
C10,0.562,0.987,-0.878
C11,1.600,0.883,-1.800
C12,1.427,1.377,-3.084
C13,0.223,1.968,-3.456
C14,-0.802,2.073,-2.524
C15,-0.640,1.591,-1.227
H16,0.418,-3.772,-0.299
H17,0.151,-1.983,-0.657
H18,0.512,-3.337,2.071
H19,1.113,-0.862,2.476
H20,-0.619,-1.467,4.045
H21,-1.818,-1.653,2.744
H22,-1.057,-0.381,0.421
H23,2.523,0.412,-1.495
H24,2.233,1.294,-3.800
H25,0.089,2.349,-4.458
H26,-1.735,2.548,-2.795
H27,-1.420,1.729,-0.494

# N#CCCOCOCS

atom,x (Å),y (Å),z (Å)
N1,-2.494,2.541,2.249
C2,-2.293,1.447,1.935
C3,-2.022,0.059,1.562
C4,-0.557,-0.168,1.242
O5,-0.251,0.597,0.093
C6,1.114,0.619,-0.203
O7,1.598,-0.635,-0.610
C8,1.097,-1.050,-1.858
S9,1.767,-0.144,-3.278
H10,-2.628,-0.193,0.692
H11,-2.327,-0.588,2.383
H12,-0.384,-1.231,1.059
H13,0.072,0.146,2.079
H14,1.239,1.358,-0.993
H15,1.701,0.881,0.679
H16,1.340,-2.103,-1.951
H17,0.017,-0.917,-1.916
H18,3.011,-0.621,-3.166